Computed isomers of C12H13NO (gas phase, 298.15 K, from a machine-learned potential, ±1 kJ/mol)

isomer: ΔH relative to the lowest isomer listed (kJ/mol)
N#C[C@H]1C[C@@H](Cc2ccccc2)CO1: 0
N#C[C@H]1C[C@H](Cc2ccccc2)CO1: 1